Computed proton affinities (gas phase, 298.15 K, ±2 kJ/mol)

COCOC(=O)c1cccc(NC(C)=O)c1

ion formed: atom; proton affinity (kJ/mol)
- COCOC(=O)c1cccc(NC(C)=[OH+])c1: O; 880.3
- COCOC(=[OH+])c1cccc(NC(C)=O)c1: O; 876.4

C=CCC(=O)C(O)C(=O)O

- C=CCC(=[OH+])C(O)C(=O)O: O; 819.3
- C=CCC(=O)C(O)C(O)=[OH+]: O; 816.8
- C=CCC(=O)C([OH2+])C(=O)O: O; 796.6

CC(C)(C)CC(=O)NCC=O

- CC(C)(C)CC(=[OH+])NCC=O: O; 903.5

OCCc1ccc[nH]1

- [OH2+]CCc1ccc[nH]1: O; 823.3

Nc1ccc(Cc2ccccc2)[nH]1

- [NH3+]c1ccc(Cc2ccccc2)[nH]1: N; 885.2

CS(=O)C1C(=O)OCC1c1ccccc1

- CS(=[OH+])C1C(=O)OCC1c1ccccc1: O; 898.6

CC(C)C1CCC(=O)C(Br)C1

- CC(C)C1CCC(=[OH+])C(Br)C1: O; 841.5

C=COC(C=Cc1ccc(OC)cc1)CC(=O)O

- C=C[OH+]C(C=Cc1ccc(OC)cc1)CC(=O)O: O; 877.3
- C=COC(C=Cc1ccc(OC)cc1)CC(O)=[OH+]: O; 867.4
- C=COC(C=Cc1ccc([OH+]C)cc1)CC(=O)O: O; 792.1

CC(=O)Oc1cccc(C=O)c1

- CC(=O)Oc1cccc(C=[OH+])c1: O; 838.3

CC(CC(C)(C)C)OS(=O)(=O)O

- CC(CC(C)(C)C)OS(=O)(O)=[OH+]: O; 785.0
- CC(CC(C)(C)C)[OH+]S(=O)(=O)O: O; 744.0
- CC(CC(C)(C)C)OS(=O)(=O)[OH2+]: O; 713.7

C#Cc1cccc2cc(CN)[nH]c12

- C#Cc1cccc2cc(C[NH3+])[nH]c12: N; 904.3

Brc1cnc(Br)cn1

- Brc1c[nH+]c(Br)cn1: N; 841.4